Reaction enthalpies from bond strengths (calculated, isolated molecules, 298.15 K, bond dissociation enthalpies in kJ/mol, ±3 kJ/mol)

C=C(COC=Cc1ccc(C)cc1)C(=O)O + F (hydrogen fluoride) → Cc1ccc(F)cc1 + C=COCC(=C)C(=O)O; broken C-C in C=C(COC=Cc1ccc(C)cc1)C(=O)O 491.5, F-H in F (hydrogen fluoride) 570.3; formed C-F in Cc1ccc(F)cc1 529.7, C-H in C=COCC(=C)C(=O)O 473.5; ΔH 1061.8 - 1003.2 = 58.6 kJ/mol

C=C(COC=Cc1ccc(F)cc1)[N+](=O)[O-] + Cl (hydrogen chloride) → Fc1ccc(C=CCl)cc1 + C=C(CO)[N+](=O)[O-]; broken C-O in C=C(COC=Cc1ccc(F)cc1)[N+](=O)[O-] 419.2, Cl-H in Cl (hydrogen chloride) 431.1; formed C-Cl in Fc1ccc(C=CCl)cc1 394.4, O-H in C=C(CO)[N+](=O)[O-] 446.6; ΔH 850.3 - 841.0 = 9.3 kJ/mol

C=C(Cl)COC=CC1CCC1 + [H][H] (hydrogen) → OC=CC1CCC1 + C=C(C)Cl; broken O-C in C=C(Cl)COC=CC1CCC1 200.6, H-H in [H][H] (hydrogen) 435.4; formed O-H in OC=CC1CCC1 341.3, C-H in C=C(C)Cl 374.1; ΔH 636.0 - 715.4 = -79.4 kJ/mol